Geometry, calculated (isolated molecules, Å, at the energy minimum)

17
C8H6O3
C 1.912 1.060 -0.749
O 2.154 2.044 -1.412
H -0.143 2.648 -0.889
C -1.179 -0.778 0.544
C -0.453 1.691 -0.494
H -1.455 -1.742 0.942
H 1.389 -3.344 1.002
C -1.766 1.463 -0.107
H -3.148 0.042 0.723
O 2.128 -1.770 -0.431
C 0.512 0.692 -0.376
C -2.128 0.226 0.417
H 2.715 0.420 -0.373
O 0.717 -2.654 1.060
H -2.502 2.247 -0.205
C 0.140 -0.560 0.142
C 1.108 -1.686 0.207

Structure: O=Cc1ccccc1C(=O)O

21
C9H9NO2
C -0.517 -1.295 -0.796
N 0.250 2.276 -0.042
C 0.167 -0.194 -0.279
H -2.181 -2.026 -1.929
H 0.614 -2.134 1.642
H -3.131 0.231 -2.329
H 2.272 0.370 2.423
C -0.397 1.057 -0.536
H -0.116 -2.281 -0.609
C -2.219 0.113 -1.762
O -0.479 3.179 0.348
C 1.488 -1.513 1.512
C 1.405 -0.384 0.526
O 1.471 2.323 -0.066
C -1.576 1.228 -1.246
H 0.456 0.217 2.437
H 2.320 -0.122 0.013
H 2.432 -2.026 1.610
H -1.968 2.224 -1.383
C 1.394 -0.092 2.000
C -1.685 -1.150 -1.535

Structure: O=[N+]([O-])c1ccccc1C1CC1